Computed bond lengths and angles (gas phase, atoms numbered as in the SMILES, hydrogens last)

COc1ccccc1O[C@@H]1CCNCO1:

bond,length (Å)
C1-O2,1.426
O2-C3,1.372
C3:C4,1.389
C4:C5,1.391
C5:C6,1.390
C6:C7,1.391
C7:C8,1.387
C8-O9,1.378
O9-C10,1.400
C10-C11,1.511
C11-C12,1.529
C12-N13,1.460
N13-C14,1.434
C14-O15,1.427
C8:C3,1.398
O15-C10,1.412

angle,value (degrees)
C1-O2-C3,112.9
O2-C3-C4,119.8
O2-C3-C8,120.4
C4-C3-C8,119.7
C3-C4-C5,120.0
C4-C5-C6,120.1
C5-C6-C7,120.1
C6-C7-C8,119.8
C7-C8-O9,120.2
C7-C8-C3,120.3
O9-C8-C3,119.5
C8-O9-C10,114.1
O9-C10-C11,108.6
O9-C10-O15,107.7

OOCCCl:

bond,length (Å)
O1-O2,1.455
O2-C3,1.415
C3-C4,1.514
C4-Cl5,1.782

angle,value (degrees)
O1-O2-C3,106.0
O2-C3-C4,111.0
C3-C4-Cl5,109.0

C=CCNC(=S)N[SiH3]:

bond,length (Å)
C1=C2,1.331
C2-C3,1.498
C3-N4,1.454
N4-C5,1.348
C5=S6,1.668
C5-N7,1.361
N7-Si8,1.752

angle,value (degrees)
C1-C2-C3,123.3
C2-C3-N4,112.0
C3-N4-C5,123.6
N4-C5-S6,124.5
N4-C5-N7,116.4
S6-C5-N7,119.0
C5-N7-Si8,121.1

CSc1ccc2c(C(=O)O)c[nH]c2c1:

bond,length (Å)
C1-S2,1.807
S2-C3,1.770
C3:C4,1.412
C4:C5,1.381
C5:C6,1.402
C6:C7,1.436
C7-C8,1.454
C8=O9,1.208
C8-O10,1.355
C7:C11,1.374
C11:N12,1.363
N12:C13,1.381
C13:C14,1.394
C14:C3,1.386
C13:C6,1.406

angle,value (degrees)
C1-S2-C3,100.0
S2-C3-C4,120.2
S2-C3-C14,119.0
C4-C3-C14,120.8
C3-C4-C5,121.6
C4-C5-C6,118.4
C5-C6-C7,134.2
C5-C6-C13,119.2
C7-C6-C13,106.5
C6-C7-C8,126.4
C6-C7-C11,107.1
C8-C7-C11,126.5
C7-C8-O9,125.2
C7-C8-O10,112.7

C[Si](C)(CC(F)(F)F)c1cccnc1NN:

bond,length (Å)
C1-Si2,1.868
Si2-C3,1.862
Si2-C4,1.893
C4-C5,1.495
C5-F6,1.341
C5-F7,1.345
C5-F8,1.343
Si2-C9,1.874
C9:C10,1.390
C10:C11,1.396
C11:C12,1.379
C12:N13,1.341
N13:C14,1.328
C14-N15,1.392
N15-N16,1.414
C14:C9,1.420

angle,value (degrees)
C1-Si2-C3,109.0
C1-Si2-C4,110.6
C1-Si2-C9,112.7
C3-Si2-C4,110.4
C3-Si2-C9,108.9
C4-Si2-C9,105.1
Si2-C4-C5,116.7
C4-C5-F6,112.6
C4-C5-F7,112.1
C4-C5-F8,112.1
F6-C5-F7,106.4
F6-C5-F8,106.5
F7-C5-F8,106.6
Si2-C9-C10,120.1

CN(C)C1(/C=N\c2ccnnc2)CCC1:

bond,length (Å)
C1-N2,1.454
N2-C3,1.452
N2-C4,1.457
C4-C5,1.517
C5=N6,1.272
N6-C7,1.393
C7:C8,1.382
C8:C9,1.390
C9:N10,1.332
N10:N11,1.334
N11:C12,1.326
C4-C13,1.547
C13-C14,1.541
C14-C15,1.543
C15-C4,1.553
C12:C7,1.402

angle,value (degrees)
C1-N2-C3,111.2
C1-N2-C4,114.5
C3-N2-C4,112.3
N2-C4-C5,111.4
N2-C4-C13,114.5
N2-C4-C15,114.9
C5-C4-C13,118.0
C5-C4-C15,108.2
C13-C4-C15,87.7
C4-C5-N6,133.5
C5-N6-C7,125.5
N6-C7-C8,122.2
N6-C7-C12,121.3
C8-C7-C12,116.1